Relaxed molecules, computed positions (Å). Atoms in the order of the SMILES, hydrogens last

atom x y z
C1 1.032 0.739 -1.844
C2 0.483 1.426 -0.836
C3 0.677 1.070 0.581
C4 0.498 -0.132 1.145
C5 0.031 -1.392 0.482
C6 -1.186 -1.943 1.224
C7 1.150 -2.432 0.454
C8 -0.376 2.641 -1.089
N9 -1.763 2.513 -0.643
H10 0.871 1.039 -2.871
H11 1.669 -0.116 -1.665
H12 0.954 1.896 1.231
H13 0.682 -0.216 2.213
H14 -0.258 -1.161 -0.544
H15 -0.927 -2.178 2.259
H16 -1.546 -2.857 0.754
H17 -2.000 -1.219 1.238
H18 1.472 -2.671 1.468
H19 0.807 -3.354 -0.017
H20 2.018 -2.067 -0.095
H21 -0.376 2.869 -2.154
H22 0.054 3.504 -0.575
H23 -2.179 1.696 -1.074
H24 -1.787 2.343 0.355

Bonds of each atom but hydrogen, with their lengths:
C1: C2 1.338, H10 1.082, H11 1.081
C2: C1 1.338, C3 1.474, C8 1.509
C3: C2 1.474, C4 1.340, H12 1.087
C4: C3 1.340, C5 1.498, H13 1.087
C5: C4 1.498, C6 1.528, C7 1.528, H14 1.091
C6: C5 1.528, H15 1.092, H16 1.089, H17 1.089
C7: C5 1.528, H18 1.090, H19 1.091, H20 1.090
C8: C2 1.509, N9 1.463, H21 1.089, H22 1.093
N9: C8 1.463, H23 1.013, H24 1.013

Double bonds: C1=C2, C3=C4

SMILES: C=C(/C=C\C(C)C)CN

---

atom x y z
C1 -2.639 -2.104 0.963
C2 -1.126 -2.262 0.809
C3 -0.373 -1.564 1.899
C4 0.390 -0.467 1.801
C5 0.646 0.335 0.594
C6 1.931 0.847 0.381
C7 2.226 1.612 -0.737
C8 1.210 1.873 -1.642
N9 1.507 2.684 -2.829
O10 0.595 2.893 -3.615
O11 2.648 3.099 -2.959
C12 -0.082 1.407 -1.457
C13 -0.356 0.641 -0.333
H14 -2.971 -2.476 1.932
H15 -2.934 -1.058 0.897
H16 -3.169 -2.658 0.190
H17 -0.806 -1.904 -0.168
H18 -0.878 -3.324 0.853
H19 -0.443 -2.024 2.879
H20 0.916 -0.138 2.690
H21 2.710 0.634 1.100
H22 3.215 2.003 -0.914
H23 -0.847 1.652 -2.176
H24 -1.367 0.300 -0.160

Bonds of each atom but hydrogen, with their lengths:
C1: C2 1.529, H14 1.090, H15 1.089, H16 1.089
C2: C1 1.529, C3 1.497, H17 1.089, H18 1.091
C3: C2 1.497, C4 1.340, H19 1.085
C4: C3 1.340, C5 1.472, H20 1.084
C5: C4 1.472, C6 1.400, C13 1.399
C6: C5 1.400, C7 1.386, H21 1.081
C7: C6 1.386, C8 1.385, H22 1.078
C8: C7 1.385, N9 1.468, C12 1.386
N9: C8 1.468, O10 1.222, O11 1.221
O10: N9 1.222
O11: N9 1.221
C12: C8 1.386, C13 1.388, H23 1.078
C13: C5 1.399, C12 1.388, H24 1.081

Double bonds: C3=C4, N9=O10
Aromatic bonds: C5:C6, C5:C13, C6:C7, C7:C8, C8:C12, C12:C13

SMILES: CC/C=C\c1ccc([N+](=O)[O-])cc1

---

atom x y z
C1 -0.149 3.443 -0.823
C2 0.283 2.081 -0.355
O3 0.890 1.901 0.674
C4 -0.085 0.919 -1.269
N5 -0.045 -0.358 -0.611
C6 -1.042 -0.578 0.308
O7 -2.036 0.121 0.399
N8 -0.842 -1.673 1.122
C9 0.089 -2.734 0.831
N10 1.457 -2.251 0.980
H11 0.349 4.215 -0.246
H12 -1.228 3.522 -0.686
H13 0.055 3.572 -1.887
H14 -1.081 1.085 -1.674
H15 0.617 0.917 -2.106
H16 0.863 -0.698 -0.315
H17 -1.652 -1.895 1.671
H18 -0.164 -3.558 1.501
H19 -0.017 -3.086 -0.198
H20 2.119 -2.979 0.749
H21 1.621 -1.963 1.937

Bonds of each atom but hydrogen, with their lengths:
C1: C2 1.504, H11 1.085, H12 1.091, H13 1.091
C2: C1 1.504, O3 1.208, C4 1.524
O3: C2 1.208
C4: C2 1.524, N5 1.437, H14 1.088, H15 1.092
N5: C4 1.437, C6 1.374, H16 1.014
C6: N5 1.374, O7 1.219, N8 1.379
O7: C6 1.219
N8: C6 1.379, C9 1.441, H17 1.003
C9: N8 1.441, N10 1.458, H18 1.092, H19 1.093
N10: C9 1.458, H20 1.011, H21 1.013

Double bonds: C2=O3, C6=O7

SMILES: CC(=O)CNC(=O)NCN

---

atom x y z
C1 -2.507 0.678 0.700
C2 -1.442 1.415 1.005
C3 -0.750 2.333 0.046
C4 0.732 2.052 -0.065
O5 0.870 0.711 -0.562
C6 2.087 0.211 -0.665
S7 3.491 0.991 -0.404
C8 2.058 -1.231 -1.124
O9 0.772 -1.833 -1.053
C10 0.317 -2.035 0.204
C11 -1.046 -2.652 0.186
O12 0.956 -1.751 1.183
H13 -2.938 0.700 -0.293
H14 -2.975 0.035 1.432
H15 -1.029 1.363 2.007
H16 -0.851 3.367 0.384
H17 -1.213 2.265 -0.940
H18 1.235 2.108 0.901
H19 1.233 2.733 -0.751
H20 2.339 -1.269 -2.174
H21 2.781 -1.786 -0.533
H22 -1.714 -2.033 -0.407
H23 -1.415 -2.739 1.201
H24 -0.993 -3.634 -0.279

Bonds of each atom but hydrogen, with their lengths:
C1: C2 1.331, H13 1.083, H14 1.081
C2: C1 1.331, C3 1.497, H15 1.085
C3: C2 1.497, C4 1.512, H16 1.093, H17 1.091
C4: C3 1.512, O5 1.437, H18 1.091, H19 1.089
O5: C4 1.437, C6 1.320
C6: O5 1.320, S7 1.627, C8 1.514
S7: C6 1.627
C8: C6 1.514, O9 1.422, H20 1.088, H21 1.086
O9: C8 1.422, C10 1.352
C10: O9 1.352, C11 1.496, O12 1.203
C11: C10 1.496, H22 1.087, H23 1.083, H24 1.088
O12: C10 1.203

Double bonds: C1=C2, C6=S7, C10=O12

SMILES: C=CCCOC(=S)COC(C)=O

---

atom x y z
N1 1.131 -0.678 -4.210
C2 0.892 -0.555 -2.836
C3 0.249 0.572 -2.325
C4 0.071 0.720 -0.956
C5 0.531 -0.241 -0.056
C6 0.326 -0.089 1.435
C7 0.603 1.333 1.986
C8 -0.772 2.001 2.199
C9 -1.719 0.838 2.205
C10 -1.122 -0.296 1.815
C11 -1.802 -1.591 1.745
O12 -1.245 -2.631 1.462
C13 1.166 -1.366 -0.577
C14 1.349 -1.525 -1.944
H15 0.468 -0.186 -4.785
H16 1.239 -1.629 -4.520
H17 -0.108 1.337 -3.003
H18 -0.438 1.603 -0.590
H19 0.955 -0.829 1.932
H20 1.248 1.903 1.321
H21 1.110 1.249 2.946
H22 -1.030 2.695 1.394
H23 -0.817 2.573 3.126
H24 -2.765 0.914 2.475
H25 -2.879 -1.573 1.987
H26 1.509 -2.139 0.099
H27 1.849 -2.407 -2.322

Bonds of each atom but hydrogen, with their lengths:
N1: C2 1.400, H15 1.006, H16 1.006
C2: N1 1.400, C3 1.395, C14 1.395
C3: C2 1.395, C4 1.388, H17 1.083
C4: C3 1.388, C5 1.395, H18 1.083
C5: C4 1.395, C6 1.513, C13 1.393
C6: C5 1.513, C7 1.550, C10 1.511, H19 1.091
C7: C6 1.550, C8 1.543, H20 1.088, H21 1.089
C8: C7 1.543, C9 1.500, H22 1.094, H23 1.090
C9: C8 1.500, C10 1.340, H24 1.083
C10: C6 1.511, C9 1.340, C11 1.464
C11: C10 1.464, O12 1.213, H25 1.104
O12: C11 1.213
C13: C5 1.393, C14 1.388, H26 1.083
C14: C2 1.395, C13 1.388, H27 1.082

Double bonds: C9=C10, C11=O12
Aromatic bonds: C2:C3, C2:C14, C3:C4, C4:C5, C5:C13, C13:C14

SMILES: Nc1ccc([C@H]2CCC=C2C=O)cc1

---

atom x y z
C1 1.899 -3.455 0.823
C2 1.434 -2.239 1.100
C3 -0.022 -1.874 1.106
C4 -0.330 -0.837 0.069
C5 -0.782 0.388 0.337
C6 -1.084 1.384 -0.724
O7 -0.211 2.519 -0.515
C8 -0.477 3.578 -1.283
F9 -0.430 3.291 -2.591
F10 0.418 4.515 -1.032
F11 -1.694 4.090 -1.054
H12 1.228 -4.272 0.593
H13 2.959 -3.667 0.824
H14 2.128 -1.437 1.323
H15 -0.308 -1.492 2.088
H16 -0.614 -2.773 0.916
H17 -0.145 -1.116 -0.964
H18 -0.955 0.698 1.361
H19 -2.116 1.730 -0.662
H20 -0.899 0.971 -1.715

Bonds of each atom but hydrogen, with their lengths:
C1: C2 1.331, H12 1.082, H13 1.081
C2: C1 1.331, C3 1.501, H14 1.084
C3: C2 1.501, C4 1.499, H15 1.092, H16 1.093
C4: C3 1.499, C5 1.333, H17 1.086
C5: C4 1.333, C6 1.486, H18 1.084
C6: C5 1.486, O7 1.447, H19 1.090, H20 1.089
O7: C6 1.447, C8 1.335
C8: O7 1.335, F9 1.340, F10 1.320, F11 1.340
F9: C8 1.340
F10: C8 1.320
F11: C8 1.340

Double bonds: C1=C2, C4=C5

SMILES: C=CC/C=C/COC(F)(F)F